**Reaction enthalpies from bond strengths (computed, isolated molecules, 298.15 K, bond dissociation enthalpies in kJ/mol, from a machine-learned potential, ±2 kJ/mol)**

CSC1CCCCC1C + [H][H] -> CC1CCCCC1S + C: ΔH -63 kJ/mol
  broken: S-C in CSC1CCCCC1C 305, H-H in [H][H] 435
  formed: S-H in CC1CCCCC1S 365, C-H in C 438

CSC1CCCCC1C(C)=O + Cl -> CC(=O)C1CCCCC1Cl + CS: ΔH 16 kJ/mol
  broken: C-S in CSC1CCCCC1C(C)=O 306, Cl-H in Cl 431
  formed: C-Cl in CC(=O)C1CCCCC1Cl 361, S-H in CS 360

CSC1CCCCC1N + [H][H] -> C + NC1CCCCC1S: ΔH -65 kJ/mol
  broken: C-S in CSC1CCCCC1N 305, H-H in [H][H] 435
  formed: C-H in C 438, S-H in NC1CCCCC1S 367